## Electron affinities of radicals, computed (gas phase, 298.15 K, ±2 kJ/mol)

radical	anion	electron affinity (kJ/mol)
C=CC1=Nc2ccc(C(C)(C)C)cc2[N]1	C=Cc1nc2ccc(C(C)(C)C)cc2[n-]1	292
C=CC1=Nc2ccc(C)cc2[N]1	C=Cc1nc2ccc(C)cc2[n-]1	288
C=CC1=Nc2ccc(C3CC3)cc2[N]1	C=Cc1nc2ccc(C3CC3)cc2[n-]1	287
C=CC1=Nc2ccc(CC)cc2[N]1	C=Cc1nc2ccc(CC)cc2[n-]1	291
C=Cc1nc2ccc(C[NH])cc2[nH]1	C=Cc1nc2ccc(C[NH-])cc2[nH]1	113
C=CC1=Nc2ccc(CN)cc2[N]1	C=Cc1nc2ccc(CN)cc2[n-]1	302
C=CC1=Nc2ccc(Cc3ccccc3)cc2[N]1	C=Cc1nc2ccc(Cc3ccccc3)cc2[n-]1	300
C=CC1=Nc2ccc(F)cc2[N]1	C=Cc1nc2ccc(F)cc2[n-]1	309
C=CC1=Nc2ccc(N(C)C)cc2[N]1	C=Cc1nc2ccc(N(C)C)cc2[n-]1	258
C=Cc1nc2ccc([NH])cc2[nH]1	C=Cc1nc2ccc([NH-])cc2[nH]1	172
C=CC1=Nc2ccc(N)cc2[N]1	C=Cc1nc2ccc(N)cc2[n-]1	258
[CH2]C(=O)Oc1ccc2nc(C=C)[nH]c2c1	C=Cc1nc2ccc(OC([CH2-])=O)cc2[nH]1	220
C=CC1=Nc2ccc(OC(C)=O)cc2[N]1	C=Cc1nc2ccc(OC(C)=O)cc2[n-]1	317
C=CC1=Nc2ccc(OC)cc2[N]1	C=Cc1nc2ccc(OC)cc2[n-]1	275
C=Cc1nc2ccc([S])cc2[nH]1	C=Cc1nc2ccc([S-])cc2[nH]1	232
C=CC1=Nc2ccc(S)cc2[N]1	C=Cc1nc2ccc(S)cc2[n-]1	305